## Computed electron affinities of radicals (gas phase, 298.15 K, ±0.5 kcal/mol)

| radical | anion | electron affinity (kcal/mol) |
| --- | --- | --- |
| [NH]C(=O)C1CN1 | [NH-]C(=O)C1CN1 | 72.2 |
| NC(=O)[C]1CN1 | NC(=O)[C-]1CN1 | 32.2 |
| NC(=O)C1C[N]1 | NC(=O)C1C[N-]1 | 38.6 |
| C=CCOC(=O)[C](N)C(=O)O | C=CCOC(=O)[C-](N)C(=O)O | 46.4 |
| [C]#CCNC(=O)c1cccc(NC(C)=O)c1 | [C-]#CCNC(=O)c1cccc(NC(C)=O)c1 | 80.3 |
| C#CC[N]C(=O)c1cccc(NC(C)=O)c1 | C#CC[N-]C(=O)c1cccc(NC(C)=O)c1 | 77.0 |
| C#CCNC(=O)c1cccc([N]C(C)=O)c1 | C#CCNC(=O)c1cccc([N-]C(C)=O)c1 | 69.1 |
| C#CCNC(=O)c1cccc(NC([CH2])=O)c1 | C#CCNC(=O)c1cccc(NC([CH2-])=O)c1 | 51.4 |
| C=Cc1cccc([N]C(=O)CO)c1 | C=Cc1cccc([N-]C(=O)CO)c1 | 71.8 |
| C=Cc1cccc(NC(=O)[CH]O)c1 | C=Cc1cccc(NC(=O)[CH-]O)c1 | 33.6 |
| [CH2]S(=O)(=O)C1CCN(c2ccccc2)CC1 | [CH2-]S(=O)(=O)C1CCN(c2ccccc2)CC1 | 56.0 |
| CS(=O)(=O)[C]1CCN(c2ccccc2)CC1 | CS(=O)(=O)[C-]1CCN(c2ccccc2)CC1 | 47.0 |
| CC(C[O])CCCl | CC(C[O-])CCCl | 51.4 |
| [CH2]C(=O)C=CCCl | [CH2-]C(=O)C=CCCl | 52.3 |
| COC1SCCC1[NH] | COC1SCCC1[NH-] | 27.7 |
| [O]CCCc1cccc(O)c1 | [O-]CCCc1cccc(O)c1 | 51.9 |
| [O]c1cccc(CCCO)c1 | [O-]c1cccc(CCCO)c1 | 56.5 |